**Computed enthalpies of isomers (isolated molecules, 298.15 K)**

C5H10FNO3S (±0.02 eV):

| isomer | ΔH relative to the lowest isomer listed (eV) |
| --- | --- |
| CS(=O)(=O)[C@H]1CN(F)CCO1 | 1.601 |
| CO/C(CF)=N/CS(C)(=O)=O | 0.000 |

C13H13FO (±0.011 eV):

| isomer | ΔH relative to the lowest isomer listed (eV) |
| --- | --- |
| C=CC[C@H](C=O)/C=C\c1ccc(F)cc1 | 0.057 |
| C=CC[C@H](C=O)/C=C/c1ccc(F)cc1 | 0.000 |

C10H18N2O3 (±0.011 eV):

| isomer | ΔH relative to the lowest isomer listed (eV) |
| --- | --- |
| CC[C@H]1CC[C@H]2N[C@@H]([N+](=O)[O-])OC[C@H]2C1 | 0.131 |
| CC[C@H]1CC[C@H]2N[C@H]([N+](=O)[O-])OC[C@H]2C1 | 0.068 |
| CC[C@H]1CC[C@H]2N[C@@H]([N+](=O)[O-])OC[C@@H]2C1 | 0.051 |
| CC[C@H]1CC[C@H]2N[C@H]([N+](=O)[O-])OC[C@@H]2C1 | 0.000 |

C7H8FNO3 (±0.01 eV):

| isomer | ΔH relative to the lowest isomer listed (eV) |
| --- | --- |
| CC(=O)[C@H]1C(=O)NC(=O)[C@H]1CF | 0.131 |
| CC(=O)[C@H]1C(=O)NC(=O)[C@@H]1CF | 0.000 |

C9H14O4 (±0.02 eV):

| isomer | ΔH relative to the lowest isomer listed (eV) |
| --- | --- |
| COC(=O)[C@H]1CCC[C@H](C(C)=O)O1 | 0.774 |
| CC(=O)CC[C@H](CC=O)OC(C)=O | 0.503 |
| O=C(O)C[C@H]1CC[C@H](CCO)C1=O | 0.000 |

C11H11NO4 (±0.03 eV):

| isomer | ΔH relative to the lowest isomer listed (eV) |
| --- | --- |
| O=C(OCC1CC1)c1cccc([N+](=O)[O-])c1 | 4.126 |
| COC(=O)C/C=C/c1cccc([N+](=O)[O-])c1 | 3.809 |
| CC(=O)Oc1cccc(/C=C\C[N+](=O)[O-])c1 | 3.763 |
| COC(=O)c1cccc(/C=C/C[N+](=O)[O-])c1 | 3.748 |
| CC(=O)OC/C=C/c1cccc([N+](=O)[O-])c1 | 3.714 |
| CC(=O)NCOC(=O)c1cccc(C=O)c1 | 0.200 |
| CC(=O)COC(=O)c1cccc(C(N)=O)c1 | 0.049 |
| CC(=O)c1cccc(C(=O)OCC(N)=O)c1 | 0.000 |

C7H9FO (±0.018 eV):

| isomer | ΔH relative to the lowest isomer listed (eV) |
| --- | --- |
| CC(=O)C[C@H]1C=C1CF | 1.984 |
| CC#C[C@H](O)/C=C/CF | 1.922 |
| O=C=C(CF)CC1CC1 | 1.279 |
| C=C/C=C/[C@H](F)OC=C | 1.278 |
| C#C[C@H]1CCC[C@@H](F)O1 | 1.233 |
| O=C[C@H]1C[C@H]1/C=C/CF | 1.148 |
| C=CC[C@H](C=O)/C=C\F | 1.030 |
| CO[C@@H]1C=C[C@H](F)C=C1 | 0.944 |
| C=C(/C=C/CF)C(C)=O | 0.600 |
| CC(=O)C/C=C/C=C\F | 0.523 |
| O=C[C@H]1CCC=C1CF | 0.241 |
| O=C[C@H]1C=CCC[C@@H]1F | 0.000 |

C7H14OS (±0.008 eV):

| isomer | ΔH relative to the lowest isomer listed (eV) |
| --- | --- |
| CC(C)(C)C/C(O)=C\S | 0.180 |
| CC(C)(C)C/C(O)=C/S | 0.000 |